Boat cut from silver chloride, Ag13Cl13, calculated

Root-mean-square spreads of the atoms along three axes (Å): as cut 4.1 × 3.5 × 1.0, relaxed 3.3 × 2.4 × 1.5

Energy released: 8.7 eV, ±2%


Cross cut from silver, Ag34

Root-mean-square spreads of the atoms along three axes (Å): as cut 3.9 × 3.2 × 2.5, relaxed 2.9 × 2.1 × 1.9

Energy released: 19.7 eV, error not measured


Cup cut from copper, Cu56

Root-mean-square spreads of the atoms along three axes (Å): as cut 3.7 × 2.9 × 2.3, relaxed 2.5 × 2.3 × 2.2

Energy released: 28.3 eV, error not measured

As cut (Å):
Cu -3.59 -3.58 0.01
Cu -3.63 -3.62 3.57
Cu -3.60 -1.80 1.78
Cu -3.58 -1.82 5.35
Cu -3.57 -0.00 0.03
Cu -3.61 -0.02 3.62
Cu -3.61 1.81 1.80
Cu -3.60 1.85 5.37
Cu -3.59 3.61 0.04
Cu -3.59 3.61 3.58
Cu -1.81 -3.60 1.82
Cu -1.76 -3.60 5.37
Cu -1.80 -1.81 -0.01
Cu -1.82 -1.81 3.58
Cu -1.78 0.01 -1.79
Cu -1.78 3.56 1.77
Cu -1.81 3.58 5.38
Cu -1.79 5.41 -0.02
Cu -1.80 5.32 3.58
Cu -0.00 -3.63 -0.02
Cu -0.02 -3.58 3.61
Cu -0.01 -1.82 -1.81
Cu 0.02 1.78 -1.82
Cu 0.03 3.59 0.05
Cu -0.00 3.62 3.59
Cu -0.04 5.39 1.78
Cu -0.00 5.42 5.41
Cu 1.80 -3.61 1.81
Cu 1.82 -3.61 5.39
Cu 1.81 0.00 -1.82
Cu 1.82 3.62 1.80
Cu 1.81 3.61 5.41
Cu 1.76 5.39 -0.00
Cu 1.77 5.38 3.60
Cu 3.57 -3.59 0.00
Cu 3.61 -3.61 3.59
Cu 3.63 -1.78 1.78
Cu 3.58 -1.77 5.38
Cu 3.59 -0.04 0.00
Cu 3.59 -0.01 3.62
Cu 3.60 1.76 1.80
Cu 3.56 1.80 5.40
Cu 3.59 3.59 0.04
Cu 3.60 3.62 3.58
Cu 5.38 -1.79 0.01
Cu 5.37 -1.77 3.58
Cu 5.40 -0.03 1.82
Cu 5.40 -0.01 5.40
Cu 5.42 1.78 -0.01
Cu 5.38 1.82 3.59
Cu 7.16 0.00 -0.02
Cu 7.15 0.01 7.20
Cu 7.23 1.80 5.38
Cu 8.95 -0.01 1.79
Cu 8.96 -0.02 5.41
Cu 8.98 1.76 3.61

Relaxed (Å):
Cu (-1.88, -1.41, 2.01); Cu (-1.46, -2.11, 4.47); Cu (-0.79, 1.11, 1.97); Cu (-1.51, -0.08, 5.87); Cu (-1.44, -0.47, -0.26); Cu (-2.48, 0.15, 3.67); Cu (-2.96, 0.94, 1.18); Cu (-3.57, 1.36, 5.41); Cu (-1.32, 1.98, -0.60); Cu (-2.94, 2.46, 3.19); Cu (0.40, -1.18, 1.30); Cu (0.65, -1.20, 6.00); Cu (0.72, 0.75, -0.07); Cu (0.03, -0.44, 3.72); Cu (-0.15, 0.52, -2.25); Cu (-1.86, 3.31, 1.28); Cu (-1.37, 2.11, 4.92); Cu (-0.34, 4.31, -0.29); Cu (-0.67, 3.91, 3.28); Cu (-0.88, -2.88, 0.27); Cu (-0.09, -3.11, 2.65); Cu (0.72, -1.53, -1.12); Cu (0.99, 2.63, -1.50); Cu (0.80, 2.93, 1.36); Cu (0.76, 2.03, 3.79); Cu (0.85, 5.25, 1.72); Cu (0.32, 3.67, 5.58); Cu (1.59, -3.18, 0.78); Cu (0.62, -3.36, 4.91); Cu (2.38, 0.51, -1.77); Cu (3.23, 4.09, 1.80); Cu (0.63, 1.20, 6.13); Cu (2.09, 4.39, -0.27); Cu (1.85, 4.22, 3.75); Cu (2.73, -0.98, 0.16); Cu (2.22, -3.94, 3.15); Cu (2.35, -1.62, 2.82); Cu (2.72, -2.19, 5.23); Cu (4.58, 0.75, -0.62); Cu (2.31, 0.23, 4.46); Cu (1.72, 0.63, 2.09); Cu (2.86, 0.04, 6.66); Cu (2.82, 2.06, 0.28); Cu (2.51, 2.63, 5.52); Cu (3.91, -2.85, 1.47); Cu (4.44, -3.07, 3.78); Cu (4.14, 0.06, 1.81); Cu (4.54, -0.75, 4.38); Cu (5.00, 2.43, 1.32); Cu (3.32, 2.04, 3.10); Cu (5.19, -1.45, 0.05); Cu (4.50, 1.45, 5.31); Cu (4.36, 3.78, 4.15); Cu (5.86, -1.50, 2.47); Cu (5.76, 1.11, 3.29); Cu (6.42, 0.45, 1.01)


Dumbbell cut from diamond, C34H50, heated, 1.5 ps at each temperature

temperature (K)  bonds left from before heating  pieces  outcome
300              100%                            1       holds its shape
700              100%                            1       holds its shape
1100             100%                            1       holds its shape
1600             100%                            1       holds its shape
2200             100%                            1       holds its shape


Rocket cut from table salt, Na19Cl19

Root-mean-square spreads of the atoms along three axes (Å): as cut 6.2 × 2.5 × 2.3, relaxed 6.4 × 2.6 × 1.4

Energy released: 10.7 eV, ±2%


Spider cut from potassium bromide, K28Br28

Root-mean-square spreads of the atoms along three axes (Å): as cut 5.9 × 5.9 × 2.6, relaxed 4.7 × 3.7 × 2.3

Energy released: 28.2 eV, ±2%